## Molecules heated until they break, 1.5 ps at each temperature, computed

SMILES,first breaks at (K),bonds broken,pieces
Cc1ccc(C23CC(C4CC(CNC(=O)N[N+](=O)[O-])CC(SC(=O)O[N+](=O)[O-])C4)(C2)C3)cc1,1800,N–O,C21H26N3O5S and NO2
C1C2CC3CC1CC(C1CC14CC4C14CC5CC(CC(C5)C1)C4)(C2)C3,4000,11 C–C and 2 C–H,"C16H22, C6H7, C3H5 and 2 H"
C#CC1C(C#C)C(C#C)C1C#C,3200,C–H,C12H7 and H
BrBC#Cc1cc(C#CBBr)c(C#CBBr)c(C#CBBr)c1C#CBBr,none up to 4000,none,C16H6B5Br5
Bc1ccc2c(c1)C1(Br)c3cc(Oc4ccc(C(=O)O)cc4)ccc3C2(BS)c2cc(C(=O)OF)ccc21,3200,C–C and F–O,"C27H18B2BrO3S, CO2 and F"
CC(C)(C)PC#COC(=O)C1CC12CC2C12CC(C(C)(C)N)(C1)C2,3200,"2 C–C, C–O and C–P","C14H20NO, C4H9 and C2HOP"
B(C1CC1)C12CC3CC(BC4CC4)(C1)CC(BC1CC1)(C3)C2,4000,"B–C, B–H, 3 C–C and 2 C–H",C19H30B3 and H
O=C(NO)OOc1ccc2c(c1)C1(C34CC5CC(CC(C5)C3)C4)c3ccccc3C2(C2CC2)c2cc(NC3CC3)ccc21,1800,C–N and O–O,"C36H36NO, H2NO and CO2"
Cc1cc(C)c(C)s1,none up to 4000,none,C7H10S
COC(=O)SNc1cc2cccc(NSC(=O)OC)c2cc1NSC(=O)OC,3200,"2 C–H, C–O and 3 N–S","C10H8N3, 2 C2H3O2S, COS, CHO and H2"
CC(C)(Cl)c1ccc(-c2c(CC=O)c(C#CS)c3c(P)c([SiH2]C(=O)OS)c(C#N)cc3c2S)cc1,3200,"C–C, C–Cl, C–H, O–S, P–H and S–H","C24H17NO2PS2Si, CO, HS, Cl and 3 H"
c1cc(C23CC(c4ccc(OOC5CCCCC5)cc4)(C2)C3)ccc1OOC1CCCCC1,1800,C–C and O–O,C23H25O3 and C6H11O
O=[N+]([O-])NNc1cc(NN[N+](=O)[O-])c(NN[N+](=O)[O-])s1,2500,N–H and 5 N–N,"C4H4N4S, HNO2, H2N2 and 2 NO2"
FC(F)(F)OO[SiH2]C12CC3CC(CC(OOc4ccccc4)(C3)C1)C2,1800,2 C–C and O–O,C11H16F3O3Si and C6H5O
O=CC(=O)Pc1cc2c(PC(=O)C=O)c(PC(=O)C=O)cc(PC(=O)C=O)c2c(PC(=O)C=O)c1PC(=O)C=O,2500,3 C–C and 3 C–P,"C16H11O6P6, 3 CHO and 3 CO (carbon monoxide)"
O=C(OF)C(F)(F)Nc1ccccc1,1800,C–C and F–O,"C7H6F2N, CO2 (carbon dioxide) and F"
O/N=N/CN(C/N=N/O)C/N=N/O,1800,"C–H, 2 C–N and 2 N–O","C3H6N3O, H2O (water), 2 N2 (nitrogen) and HO"
c1cc2ccc(C34CC5CC(CC(C5)C3)C4)cc2cc1C12CC3CC(CC(C3)C1)C2,none up to 4000,none,C30H36
FC(F)(OOc1ccc(OOC(F)(F)OC2CC2)cc1)OC1CC1,1800,"C–C, C–O and 2 O–O","C7H10F2O3, C6H4O2 and CF2O"
N#CSS/N=N/SSC1CC12CC2OOC/C=C/N,1000,2 N–S,"C8H12NO2S2, CNS2 and N2"

---

| SMILES | first breaks at (K) | bonds broken | pieces |
| --- | --- | --- | --- |
| CC(C)(Bc1cc2ccc3c(O)cc(F)c4ccc(c1)c2c34)C=O | 4000 | B–C, 2 C–C and 2 C–H | C18H12BFO, CH3, CO and H |
| [N-]=[N+]=NC/C=C/Pc1ccc2c(c1)C1c3ccccc3C2(C(=O)NON)c2cc(C34CC(N=[N+]=[N-])(C3)C4)ccc21 | 3200 | 4 C–C, C–N, N=N and N–O | C26H20N3P, C2H2N, HNO, H2N, CO (carbon monoxide) and N2 |
| O=C(NC#CC1CC1)OC(=O)S(=O)(=O)C(=O)OC(=O)NC#CC1CC1 | 2500 | C–C, C–N, 2 C–O and 2 C–S | C6H6NO, C5H6N, 2 CO2, SO2 and CO |
| NB[PH]1=N[PH2]=N[PH](BN)=N1 | 4000 | B–H, 2 B–P, N=P, N–P and P–H | B2P3H9N5 and H |
| O=C(OBr)c1c(CNNNO)sc(C=CC2CC2)c1C#CC(F)(F)C(F)(F)F | 3200 | C–C, 2 N–H, N–N and N–O | C15H10BrF5NO2S, H2O (water), N2 and H |
| NNC(=O)C12CC(SS/C=C/[SiH2]C(F)(F)F)(C1)C2 | 2500 | C–C and C–S | C6H9N2OS2 and C3H4F3Si |
| C(#Cc1ccccc1)C=CC(C=CC#Cc1ccccc1)(C=CC#Cc1ccccc1)C=CC#Cc1ccccc1 | 4000 | C–C | C31H21 and C10H7 |
| O=C(Br)c1ccc2c(c1)C1(C(=O)Br)c3ccccc3C2c2ccccc21 | 4000 | Br–C, 4 C~C and 2 C–C | C14H8O, C7H3BrO, CH and Br |
| N#COC(=O)PC1CCCC(PC(=O)OC#N)C1 | 2500 | C–O and C–P | C9H12N2O3P2 and CO (carbon monoxide) |
| C=CN1BN(C(F)(F)C(=O)NNN)B(OO)N([SiH2]C(F)(F)SO)B1C(=O)NPC12CC3CC(CC(C3)C1)C2 | 2500 | N–H and N–N | C16H27B3F4N5O5PSSi and H2N2 |
| O=[N+]([O-])C1CCC1[N+](=O)[O-] | 2500 | C–C and C–N | C4H6NO2 and NO2 |
| N#CC(=O)NNOC1CC12CC2ONNC(=O)C#N | 2500 | 2 C–C and 2 N–O | C5H6O2 and 2 C2H2N3O |

---

SMILES	first breaks at (K)	bonds broken	pieces
B(C#CN(C#CBc1ccc(C2CC2)cc1)C#CBc1ccc(C2CC2)cc1)c1ccc(C2CC2)cc1	3200	2 C–C and 2 C–H	C33H29B3N and H
C=CPSSC1CCCC(SSC23CC4CC(CC(C4)C2)C3)C1	4000	8 C–C, 3 C–H, C–P, 2 C–S and S–S	C9H12, C4H6, C2H4S, CH3PS, C2H3 and 2 other small pieces
CC(C)(C(=O)OC(F)(F)F)C1C(C(C)(C)C(=O)OC(F)(F)F)C(C(C)(C)C(=O)OC(F)(F)F)C1C(C)(C)C(=O)OC(F)(F)F	2500	2 C–C	2 C12H14F6O4
Bc1cc2ccc3ccc(B)c4ccc(c1B)c2c34	4000	B–C and 3 B–H	C16H10B2 and BH3

---

SMILES,first breaks at (K),bonds broken,pieces
[N-]=[N+]=NSS[PH]1=N[PH](SSN=[N+]=[N-])=NP(SSN=[N+]=[N-])(SSN=[N+]=[N-])=N1,1800,N=N,P3H2N13S8 and N2
N#Cc1c(C#N)c(C#N)c(C#N)c(C#N)c1C#N,none up to 4000,none,C12N6
Bc1ccc(-c2ccc3c(c2)C2(c4ccc(B)cc4)c4ccccc4C3c3ccccc32)cc1,none up to 4000,none,C32H24B2
CNC(=O)c1ccc(C2COC([N+](=O)[O-])COCCO2)cc1,3200,"C–C, C–N and C–O","C13H16NO3, CH2O and NO2"
[N-]=[N+]=NPOc1ccsc1OPN=[N+]=[N-],3200,"C~C, C~S, 2 N=N and 2 O–P","C3H2OS, 2 PHN, 2 N2 and CO (carbon monoxide)"
O=C(OP)c1sc(C(=O)OP)c(C(=O)OP)c1C(=O)OP,4000,P–H,C8H7O8P4S and H
c1cc(N(c2ccc(C3CC3)cc2)c2ccc(C3CC3)cc2)ccc1C1CC1,none up to 4000,none,C27H27N
O=C(O)Pc1ccc(OOC2COC(OOc3ccc(PC(=O)O)cc3)COC(OOc3ccc(PC(=O)O)cc3)CO2)cc1,1800,2 C–C and 2 O–O,"C11H12O7P, 2 C7H6O3P and C2H3O2"
C=CPOC(=O)OC(=O)c1cc2ccc3c(C(=O)OC(=O)OPC=C)ccc4ccc(c1C(=O)OC(=O)OPC=C)c2c43,3200,3 C–O and O–P,"C22H11O7P, C2H4OP, C2H4P and 2 CO2 (carbon dioxide)"
CC(C)(C)/C=C/OC1CCCC(C(=O)NCN)C1,4000,"3 C–C, 2 C–H, C–N, C–O and N–H","C6H10, C5H8O, CH3N, CH3, CHNO and H"
O=CSSC12CC(c3cc(C(=O)C45CC(S)(C4)C5)c4ccc5c(C6CCCCC6)c(C=CC6CC6)cc6ccc3c4c65)(C1)C2,3200,"4 C–C, C–H and 2 C–S","C38H37OS, HS2 and CO (carbon monoxide)"
C=CP1(C(F)(F)F)=NP(C=CNO)([SiH2][SiH2]CF)=NP(OC)(C(C)(C)C)=N1,2500,"C–P, N–O, O–H and P–Si","C6H10F3N4OP3, C4H9 and CH6FOSi2"

---

SMILES	first breaks at (K)	bonds broken	pieces
O=C(O)[SiH2]N[SiH2]C(=O)O	4000	C–O and C–Si	CH7NO3Si2 and CO
CONNOOC(C)(C)C1CC(C(C)(C)OONNOC)CC(C(C)(C)OONNOC)C1	1000	2 O–O	C16H32N2O5 and 2 CH5N2O2
CC(C)(C)C(=O)C12CC3CC(C(=O)C(C)(C)C)(C1)CC(C(=O)C(C)(C)C)(C3)C2	3200	3 C–C	C20H31O2, C4H9 and CO
Bc1ccc(C=Cc2ccc3ccc4ccc(N=NC56CC7CC(CC(C7)C5)C6)c5ccc2c3c45)cc1	4000	5 C–C, 2 C–H and 2 C–N	C24H15B, C4H6, C3H5, C3H4, N2 and H
O=C(c1ccc(C(=O)[N+](=O)[O-])c(C(=O)[N+](=O)[O-])c1)[N+](=O)[O-]	2500	3 C–N and N–O	C9H3O4, 2 NO2 and NO
C=C[SiH2]BC1CC(B[SiH2]C=C)CC(B[SiH2]C=C)C1	2500	B–H and C–H	C12H25B3Si3 and H2 (hydrogen)
CC(C)(C1C(C(C)(C)C(F)(F)C(=O)OF)C(C(C)(C)C(F)(F)C(=O)OF)C1C(C)(C)C(F)(F)C(=O)OF)C(F)(F)C(=O)OF	2500	7 C–C, C–H and 4 F–O	C15H19F6, C4H5F2, CH3, 4 CO2, HF (hydrogen fluoride) and 3 F
BrC12CC(C3C(C45CC(Br)(C4)C5)C(C45CC(Br)(C4)C5)C3C34CC(Br)(C3)C4)(C1)C2	3200	3 Br–C, 8 C–C and 2 C–H	C12H14Br, C12H12, HBr, 2 Br and H
[SiH3]c1ccc2cc([SiH3])c([SiH3])c([SiH3])c2c1	none up to 4000	none	C10H16Si4
N#CONC(=O)C12C3C4C1(C(=O)NOC#N)C1(C(=O)NOC#N)C2C3(C(=O)NOC#N)C41C(=O)NOC#N	2500	4 C–C and 2 N–O	C15H7N7O7, CHNO and 2 CNO
CC(C)(SC(=O)C12CC3CC(C(=O)SC(C)(C)C4CC4)(C1)CC(C(=O)SC(C)(C)C1CC1)(C3)C2)C1CC1	2500	C–H and C–S	C25H36O3S3 and C6H10
O=S(=O)(P)C12CC(Cl)(C1)C2	2500	C–C, C–S and P–S	C5H6Cl, SO2 and H2P
[N-]=[N+]=NSSc1ccc(SSC2C(SSc3ccc(SSN=[N+]=[N-])cc3)C(SSc3ccc(SSN=[N+]=[N-])cc3)C2SSc2ccc(SSN=[N+]=[N-])cc2)cc1	1000	N=N	C28H20N10S16 and N2
F[SiH2]C(F)(F)c1cc2ccc3cccc4ccc(c1C1CC1)c2c34	3200	C–F and C–Si	C20H13F and SiH2F2
CON1BNBN(C#C[SiH2]O)B1C	4000	B–H, 3 B–N, C–H and N–O	C3H6BNOSi, B2H2N2, CH2O and 2 H
BNC(=O)NNOC(=O)C12CC(PON)(C1)C2	2500	C–N, 2 N–H and N–O	C6H10NO3P, CH3BNO, N2 and H
O/N=N/SSc1ccc2c(c1)C1c3ccccc3C2(S/C=C/[SiH3])c2cc(C#Cc3ccc(OOP)cc3)ccc21	1000	O–O	C30H21N2O2S3Si and PH2O
O=[N+]([O-])C12CC3CC(C1)CC([N+](=O)[O-])(C3)C2	4000	2 C–C, 2 C–H, 2 C–N and N=O	C10H12, HNO2, HO and NO
O=C(OCc1ccccc1)C1CC12CC2Br	4000	2 C–C, C–H and C–O	C6H7BrO and C7H6O
CC(C)(F)PC(C)(C)c1c([SiH3])cc(-c2ccc(SSN)cc2)c2c(N=NC(=O)OO[SiH3])c(C(=O)O)ccc12	1800	2 C–N and O–O	C23H26FNO2PS2Si, SiH3O, CO2 and N2

---

SMILES,first breaks at (K),bonds broken,pieces
[N-]=[N+]=NSC=CC(C=CSN=[N+]=[N-])(C=CSN=[N+]=[N-])C=CSN=[N+]=[N-],1800,2 N=N,C9H8N8S4 and 2 N2 (nitrogen)
c1ccc(OOc2ccc3c(c2)C2c4ccccc4C3(OOc3ccccc3)c3ccccc32)cc1,1000,O–O,C26H17O3 and C6H5O
COC(=O)S(=O)(=O)C(=O)C(F)(F)C(=O)S,2500,C–S,C3HF2O4S2 and C2H3O2
B(OC1CC1)C12CC3CC(C1)CC(BOC1CC1)(C3)C2,4000,"B–C, B–H, 5 C–C, 5 C–H and 2 C–O","C10H13BO, C3H4, C2H2, CH3, BHO and 2 other small pieces"
N#CC#COC(=O)C12C3C4([SiH3])C5(C#N)C3(C3CC3)C1(C#N)C5(C(=O)NF)C42N=NPO,2500,"4 C–C, C–N, C–O and N–P","C15H10FN3O2Si, C3NO, PH2O and N2"
CC(C)(O)C(F)(F)CC(CC(F)(F)C(C)(C)O)CC(F)(F)C(C)(C)O,4000,"6 C–C, C–F, 4 C–H, C–O and O–H","C3H4F2O, C3H6O, C3H5, C3H3F2, C2H2FO and 4 other small pieces"
CCCC#C[Si](C#CCCC)(C#CCCC)[Si](C#CCCC)(C#CCCC)C#CCCC,3200,C–C and C–H,C28H37Si2 and C2H5
ON/N=N/C[SiH]([SiH3])C/N=N/NO,2500,C–N and N–N,"C2H10N3OSi2, H2NO and N2"